**Calculated bond dissociation enthalpies (gas phase, 298.15 K, ±1.9 kJ/mol)**

**FC1C=COC1**

bond: radicals formed; bond dissociation enthalpy (kJ/mol)
C-H: FC1[C]=COC1 + [H]; 501.7
C-H: FC1C=[C]OC1 + [H]; 486.1
C-F: [F] + [CH]1C=COC1; 411.3
C-H: FC1[CH]OC=C1 + [H]; 398.5
C-H: F[C]1C=COC1 + [H]; 377.4

**FCC1C=COC1**

C-H: FCC1[C]=COC1 + [H]; 494.4
C-H: FCC1C=[C]OC1 + [H]; 482.8
C-F: [F] + [CH2]C1C=COC1; 472.9
C-H: F[CH]C1C=COC1 + [H]; 416.3
C-H: FCC1[CH]OC=C1 + [H]; 392.8
C-H: FC[C]1C=COC1 + [H]; 342.8
C-C: [CH2]F + [CH]1C=COC1; 310.4

**Fc1ccc(C2C=COC2)cc1**

C-F: [F] + [c]1ccc(C2C=COC2)cc1; 529.9
C-H: Fc1ccc(C2[C]=COC2)cc1 + [H]; 497.3
C-H: Fc1ccc(C2C=[C]OC2)cc1 + [H]; 485.8
C-H: Fc1[c]cc(C2C=COC2)cc1 + [H]; 480.8
C-H: Fc1c[c]c(C2C=COC2)cc1 + [H]; 472.2
C-H: Fc1ccc(C2[CH]OC=C2)cc1 + [H]; 394.1
C-C: Fc1cc[c]cc1 + [CH]1C=COC1; 360.6
C-H: Fc1ccc([C]2C=COC2)cc1 + [H]; 312.4

**N#CC1C=COC1**

C-H: N#CC1[C]=COC1 + [H]; 502.7
C-H: N#CC1C=[C]OC1 + [H]; 489.5
C-C: [C]#N + [CH]1C=COC1; 421.7
C-H: N#CC1[CH]OC=C1 + [H]; 397.8
C-H: N#C[C]1C=COC1 + [H]; 316.9

**N#CCC1C=COC1**

C-C: [C]#N + [CH2]C1C=COC1; 508.6
C-H: N#CCC1[C]=COC1 + [H]; 497.9
C-H: N#CCC1C=[C]OC1 + [H]; 486.8
C-H: N#CCC1[CH]OC=C1 + [H]; 395.6
C-H: N#C[CH]C1C=COC1 + [H]; 392.6
C-H: N#CC[C]1C=COC1 + [H]; 349.0
C-C: [CH2]C#N + [CH]1C=COC1; 276.3

**N#Cc1ccc(C2C=COC2)cc1**

C-C: [C]#N + [c]1ccc(C2C=COC2)cc1; 561.5
C-H: N#Cc1ccc(C2[C]=COC2)cc1 + [H]; 498.0
C-H: N#Cc1ccc(C2C=[C]OC2)cc1 + [H]; 486.6
C-H: N#Cc1[c]cc(C2C=COC2)cc1 + [H]; 478.0
C-H: N#Cc1c[c]c(C2C=COC2)cc1 + [H]; 474.1
C-H: N#Cc1ccc(C2[CH]OC=C2)cc1 + [H]; 394.2
C-C: N#Cc1cc[c]cc1 + [CH]1C=COC1; 360.5
C-H: N#Cc1ccc([C]2C=COC2)cc1 + [H]; 307.2